# Enthalpies of isomers, calculated (gas phase, 298.15 K)

## C6H7FS (±1.5 kJ/mol)

isomer: ΔH relative to the lowest isomer listed (kJ/mol)
- FCCc1cccs1: 12
- C[C@@H](F)c1cccs1: 0

## C8H15NO2 (±2 kJ/mol)

- C[C@@H]1CCCC[C@@H]([N+](=O)[O-])C1: 269
- CO[C@@H]1CCCC[C@@H]1C(N)=O: 0

## C7H11NO2 (±0.8 kJ/mol)

- CC(=O)[C@@H]1CC[C@@H]1C(N)=O: 13
- CC(=O)[C@@H]1CC[C@H]1C(N)=O: 0

## C8H14O3 (±0.9 kJ/mol)

- CC(C)CO/C=C\CC(=O)O: 2
- CC(C)CO/C=C/CC(=O)O: 0

## C10H11NO3 (±1 kJ/mol)

- Cc1ccc(CC(=O)O/N=C/O)cc1: 12
- Cc1ccc(CC(=O)O/N=C\O)cc1: 0

## C15H24N6OS (±4 kJ/mol)

- CS[C@@H]1CNCN[C@@H]1C(=O)Cc1cc(NC2CCCC2)nnn1: 195
- O=C(N[C@@H]1C[C@H]2CSCC[C@@H]2N1)N[C@H]1CCCCc2[nH]nnc21: 0